Vibrations, calculated (isolated molecules, harmonic)

**CP(C)CCBr, C4H10BrP**

Frequencies (harmonic, cm-1): 69, 80, 116, 190, 194, 220, 261, 287, 309, 639, 686, 723, 738, 747, 825, 859, 900, 959, 969, 1070, 1114, 1201, 1292, 1300, 1318, 1333, 1463, 1468, 1474, 1478, 1482, 1492, 3023, 3027, 3034, 3092, 3100, 3113, 3115, 3125, 3129, 3166
Zero-point energy: 83.2 kcal/mol
Entropy at 298.15 K (vibrations below 60 cm^-1 counted as 60): 400.1 J/(mol K)
Rotational constants (GHz): 5.067, 0.588, 0.559

**CS(=O)(=O)[C@H](Br)CC(=O)O, C4H7BrO4S**

Frequencies (harmonic, cm-1): 45, 48, 64, 122, 141, 191, 216, 248, 272, 302, 349, 461, 512, 518, 537, 617, 648, 696, 760, 804, 905, 962, 976, 993, 1091, 1159, 1170, 1191, 1218, 1284, 1332, 1354, 1383, 1433, 1457, 1462, 1463, 1821, 3051, 3066, 3126, 3139, 3168, 3190, 3769
Zero-point energy: 75.4 kcal/mol
Entropy at 298.15 K (vibrations below 60 cm^-1 counted as 60): 450.6 J/(mol K)
Rotational constants (GHz): 1.071, 0.638, 0.469